# Electron affinities of radicals (computed, gas phase, 298.15 K, ±0.019 eV)

radical	anion	electron affinity (eV)
N#C[CH]CCN=O	N#C[CH-]CCN=O	1.866